**Enthalpies of isomers (computed, isolated molecules, 298.15 K)**

C12H13NO2 (±0.03 eV)

| isomer | ΔH relative to the lowest isomer listed (eV) |
| --- | --- |
| Cc1ccc(/C=C/C(=O)CC(N)=O)cc1 | 0.000 |
| NC(=O)CC(=O)/C=C/Cc1ccccc1 | 0.223 |
| CC(=O)CC(=O)/C=C/c1ccc(N)cc1 | 0.586 |
| CC(=O)N/C=C\C(=O)Cc1ccccc1 | 0.002 |
| O=C(/C=C/c1ccncc1)OCC1CC1 | 1.577 |
| C=CCOC(=O)/C=C/c1ccc(N)cc1 | 0.989 |
| COC/C=C(\O)Cc1ccc(C#N)cc1 | 1.436 |
| Nc1ccc(CC=C=CCC(=O)O)cc1 | 1.131 |
| CC(=O)/C=C/C(=O)Cc1ccc(N)cc1 | 0.797 |
| C=C(C)/C=C/C(=O)OCc1ccncc1 | 1.150 |
| Cc1ccc(CC(=O)/C=C/C(N)=O)cc1 | 0.221 |
| COc1ccc(C=C=CNC(C)=O)cc1 | 1.828 |

C11H13NO2 (±0.03 eV)

| isomer | ΔH relative to the lowest isomer listed (eV) |
| --- | --- |
| N#CCOCOCCc1ccccc1 | 0.000 |
| C#CCCOCOCc1ccncc1 | 1.646 |
| CC#CCOCOCc1ccncc1 | 1.608 |

C6H9NO4 (±0.009 eV)

| isomer | ΔH relative to the lowest isomer listed (eV) |
| --- | --- |
| CC(=O)C/C=C/[C@H](O)[N+](=O)[O-] | 0.010 |
| CC(=O)C/C=C\[C@H](O)[N+](=O)[O-] | 0.000 |

C4H10BrNO2S (±0.018 eV)

| isomer | ΔH relative to the lowest isomer listed (eV) |
| --- | --- |
| CS(=O)(=O)C[C@H](Br)CN | 0.064 |
| CS(=O)(=O)C[C@H](N)CBr | 0.000 |
| CS(=O)(=O)[C@H](CN)CBr | 0.116 |

C8H4F3NO (±0.02 eV)

| isomer | ΔH relative to the lowest isomer listed (eV) |
| --- | --- |
| FC(F)(F)c1ccc2nocc2c1 | 1.499 |
| FC(F)(F)c1ccc2cnoc2c1 | 1.084 |
| FC(F)(F)c1cccc2cnoc12 | 1.154 |
| N#Cc1ccc(C(F)(F)F)cc1O | 0.000 |
| C#Cc1cccc(OC(F)(F)F)n1 | 1.680 |

C9H18N2O2S (±0.01 eV)

| isomer | ΔH relative to the lowest isomer listed (eV) |
| --- | --- |
| CS(=O)(=O)[C@H]1CN[C@H]2CCNC[C@H]2C1 | 0.390 |
| CS(=O)(=O)[C@H]1CN[C@@H]2CCNC[C@@H]2C1 | 0.120 |
| CS(=O)(=O)[C@H]1CN[C@@H]2CCNC[C@H]2C1 | 0.000 |
| CS(=O)(=O)[C@H]1CN[C@H]2CCNC[C@@H]2C1 | 0.277 |